## Vibrations of CO[C@@H]1CCN[C@H](OC(=O)[C@@H]2CC[C@@H](C(F)F)C2)O1, C12H19F2NO4 (computed, isolated molecules, harmonic)

Vibrational wavenumbers, cm⁻¹: 21, 26, 39, 55, 70, 91, 105, 120, 151, 156, 171, 216, 240, 259, 282, 311, 326, 358, 377, 404, 462, 474, 480, 515, 568, 582, 610, 640, 656, 718, 740, 769, 802, 853, 864, 873, 887, 921, 924, 936, 954, 963, 974, 994, 1034, 1057, 1064, 1078, 1091, 1098, 1112, 1121, 1146, 1148, 1164, 1184, 1188, 1198, 1207, 1225, 1232, 1241, 1261, 1281, 1284, 1303, 1314, 1335, 1354, 1365, 1369, 1388, 1393, 1394, 1402, 1416, 1425, 1434, 1447, 1477, 1480, 1487, 1496, 1500, 1502, 1506, 1511, 1523, 1790, 3014, 3029, 3049, 3051, 3053, 3064, 3071, 3076, 3090, 3095, 3098, 3113, 3113, 3123, 3128, 3136, 3147, 3149, 3540
Zero-point energy: 200.3 kcal/mol
Entropy at 298.15 K (vibrations below 60 cm^-1 counted as 60): 577.2 J/(mol K)
Rotational constants (GHz): 0.909, 0.179, 0.164